# Calculated bond lengths and angles (isolated molecules, atoms numbered as in the SMILES, hydrogens last)

## COC(=O)c1cnc(N(C)C)cn1

bond: length (Å)
- C1-O2: 1.430
- O2-C3: 1.334
- C3=O4: 1.209
- C3-C5: 1.484
- C5:C6: 1.387
- C6:N7: 1.331
- N7:C8: 1.339
- C8-N9: 1.360
- N9-C10: 1.448
- N9-C11: 1.452
- C8:C12: 1.421
- C12:N13: 1.317
- N13:C5: 1.342

angle: value (degrees)
- C1-O2-C3: 114.0
- O2-C3-O4: 123.8
- O2-C3-C5: 113.0
- O4-C3-C5: 123.1
- C3-C5-C6: 119.0
- C3-C5-N13: 120.0
- C6-C5-N13: 121.0
- C5-C6-N7: 122.7
- C6-N7-C8: 116.8
- N7-C8-N9: 117.9
- N7-C8-C12: 120.3
- N9-C8-C12: 121.8
- C8-N9-C10: 119.6
- C8-N9-C11: 119.0

## COC(=O)c1cnc(OC)cn1

bond: length (Å)
- C1-O2: 1.432
- O2-C3: 1.331
- C3=O4: 1.208
- C3-C5: 1.489
- C5:C6: 1.382
- C6:N7: 1.342
- N7:C8: 1.317
- C8-O9: 1.335
- O9-C10: 1.430
- C8:C11: 1.412
- C11:N12: 1.314
- N12:C5: 1.347

angle: value (degrees)
- C1-O2-C3: 114.1
- O2-C3-O4: 124.2
- O2-C3-C5: 113.0
- O4-C3-C5: 122.9
- C3-C5-C6: 118.6
- C3-C5-N12: 119.8
- C6-C5-N12: 121.7
- C5-C6-N7: 122.1
- C6-N7-C8: 115.8
- N7-C8-O9: 120.7
- N7-C8-C11: 122.6
- O9-C8-C11: 116.8
- C8-O9-C10: 116.2
- C8-C11-N12: 121.3